Reaction energies, computed (isolated molecules, 298.15 K, ±0.5 to 1 kcal/mol):

reaction: type; reaction enthalpy (kcal/mol); Gibbs energy of reaction (kcal/mol)
- CSCNC(=O)c1cccc(C(C)(C)C)c1 + O[N+](=O)[O-] → CSCNC(=O)c1cc(C(C)(C)C)ccc1[N+](=O)[O-] + O: nitration of the aromatic ring with nitric acid; -25.9; -24.5
- CSCNC(=O)c1cccc(C(C)(C)C)c1 + ClCl → CSC(Cl)NC(=O)c1cccc(C(C)(C)C)c1 + Cl: chlorination of a saturated carbon; -27.7; -27.2
- CSCNC(=O)c1cccc(C(C)(C)C)c1 + ClCl → CSCNC(=O)c1ccc(Cl)c(C(C)(C)C)c1 + Cl: chlorination of the aromatic ring; -25.6; -24.8
- CSCNC(=O)c1cccc(C(C)(C)C)c1 + O[N+](=O)[O-] → CSCNC(=O)c1cc([N+](=O)[O-])cc(C(C)(C)C)c1 + O: nitration of the aromatic ring with nitric acid; -30.4; -29.0
- CSCNC(=O)c1cccc(C(C)(C)C)c1 + ClCl → CSCNC(=O)c1cccc(C(C)(C)C)c1Cl + Cl: chlorination of the aromatic ring; -22.3; -21.3
- CSCNC(=O)c1cccc(C(C)(C)C)c1 + OO → CS(=O)CNC(=O)c1cccc(C(C)(C)C)c1 + O: oxidation of the sulfur atom with hydrogen peroxide; -53.2; -51.4
- CSCNC(=O)c1cccc(C(C)(C)C)c1 + ClCl → CSCNC(=O)c1cccc(C(C)(C)CCl)c1 + Cl: chlorination of a saturated carbon; -28.2; -27.5
- CSCNC(=O)c1cccc(C(C)(C)C)c1 + O → CC(C)(C)c1cccc(C(=O)O)c1 + CSCN: hydrolysis of the C(=O)-N bond; 5.1; 2.9
- Brc1ccccc1-c1ccccc1 + ClCl → Clc1ccccc1-c1ccccc1Br + Cl: chlorination of the aromatic ring; -29.6; -28.7
- Brc1ccccc1-c1ccccc1 + O[N+](=O)[O-] → O=[N+]([O-])c1cccc(Br)c1-c1ccccc1 + O: nitration of the aromatic ring with nitric acid; -24.7; -23.4
- Brc1ccccc1-c1ccccc1 + Cl → Clc1ccccc1-c1ccccc1 + Br: exchange of bromine for chlorine; 0.5; 0.7
- Brc1ccccc1-c1ccccc1 + O[N+](=O)[O-] → O=[N+]([O-])c1ccc(-c2ccccc2)c(Br)c1 + O: nitration of the aromatic ring with nitric acid; -29.3; -27.8
- Brc1ccccc1-c1ccccc1 + ClCl → Clc1cccc(Br)c1-c1ccccc1 + Cl: chlorination of the aromatic ring; -28.4; -27.8
- O=CC1=NCCO1 + C → C=O + CC1=NCCO1: exchange of groups with methane; 3.4; 2.2
- O=CC1=NCCO1 + OO → O=C(O)C1=NCCO1 + O: oxidation of the C(=O)-H group with hydrogen peroxide; -86.4; -84.8
- O=CC1=NCCO1 + [H][H] → O=CC1NCCO1: hydrogenation of the C=N bond; -12.4; -3.2
- O=CC1=NCCO1 + ClCl → O=CC1=NCC(Cl)O1 + Cl: chlorination of a saturated carbon; -30.9; -29.8
- O=CC1=NCCO1 + C#N → N#CC(O)C1=NCCO1: addition of hydrogen cyanide to the carbonyl group; -15.2; -4.2
- O=CC1=NCCO1 + CN → CN=CC1=NCCO1 + O: imine formation with methylamine; -7.8; -6.4
- O=CC1=NCCO1 + ClCl → O=CC1=NC(Cl)CO1 + Cl: chlorination of a saturated carbon; -29.3; -28.3
- O=CC1=NCCO1 + [H][H] → OCC1=NCCO1: hydrogenation of the C=O bond; -22.9; -14.1
- FC(F)(F)COCc1ccccc1 + C → CC(F)(F)F + COCc1ccccc1: exchange of groups with methane; 0.4; -1.8
- FC(F)(F)COCc1ccccc1 + O[N+](=O)[O-] → O=[N+]([O-])c1ccc(COCC(F)(F)F)cc1 + O: nitration of the aromatic ring with nitric acid; -30.0; -28.6
- FC(F)(F)COCc1ccccc1 + ClCl → FC(F)(F)COC(Cl)c1ccccc1 + Cl: chlorination of a saturated carbon; -32.0; -31.8
- FC(F)(F)COCc1ccccc1 + O[N+](=O)[O-] → O=[N+]([O-])c1cccc(COCC(F)(F)F)c1 + O: nitration of the aromatic ring with nitric acid; -30.0; -28.5
- FC(F)(F)COCc1ccccc1 + C → CCOCc1ccccc1 + FC(F)F: exchange of groups with methane; 5.4; 3.0
- FC(F)(F)COCc1ccccc1 + ClCl → FC(F)(F)C(Cl)OCc1ccccc1 + Cl: chlorination of a saturated carbon; -29.9; -29.2
- FC(F)(F)COCc1ccccc1 + ClCl → FC(F)(F)COCc1ccc(Cl)cc1 + Cl: chlorination of the aromatic ring; -29.2; -28.5
- FC(F)(F)COCc1ccccc1 + ClCl → FC(F)(F)COCc1ccccc1Cl + Cl: chlorination of the aromatic ring; -29.5; -29.3
- CN(C)C1CCN(S)CC1 + ClCl → CN(CCl)C1CCN(S)CC1 + Cl: chlorination of a saturated carbon; -32.5; -32.2
- CN(C)C1CCN(S)CC1 + ClCl → CN(C)C1(Cl)CCN(S)CC1 + Cl: chlorination of a saturated carbon; -34.8; -34.2
- C#CCOC(=O)NCc1ccccc1 + ClCl → C#CC(Cl)OC(=O)NCc1ccccc1 + Cl: chlorination of a saturated carbon; -27.3; -26.3
- C#CCOC(=O)NCc1ccccc1 + ClCl → C#CCOC(=O)NC(Cl)c1ccccc1 + Cl: chlorination of a saturated carbon; -29.9; -29.3
- C#CCOC(=O)NCc1ccccc1 + C → C#C + CCOC(=O)NCc1ccccc1: exchange of groups with methane; 2.3; 2.5
- C#CCOC(=O)NCc1ccccc1 + O → C#CCOC(=O)O + NCc1ccccc1: hydrolysis of the C(=O)-N bond; 9.5; 7.4
- C#CCOC(=O)NCc1ccccc1 + O[N+](=O)[O-] → C#CCOC(=O)NCc1ccccc1[N+](=O)[O-] + O: nitration of the aromatic ring with nitric acid; -30.2; -28.0
- C#CCOC(=O)NCc1ccccc1 + O[N+](=O)[O-] → C#CCOC(=O)NCc1cccc([N+](=O)[O-])c1 + O: nitration of the aromatic ring with nitric acid; -30.7; -28.7
- C#CCOC(=O)NCc1ccccc1 + C → C#CC + COC(=O)NCc1ccccc1: exchange of groups with methane; 0.3; -1.3
- C#CCOC(=O)NCc1ccccc1 + ClCl → C#CCOC(=O)NCc1cccc(Cl)c1 + Cl: chlorination of the aromatic ring; -29.4; -28.6